## Computed conformers (isolated molecules, atoms numbered as in the SMILES, hydrogens last, from a machine-learned potential, ±0.1 kcal/mol)

### CO[C@H](CN)C[C@@]1([C@H](Cl)NC(C)=O)CO1

conformer: shape, relative energy (kcal/mol)
1: C1-O2-C3-C4 -75°; O2-C3-C4-N5 -57°; C3-C4-N5-H22 59°; O2-C3-C6-C7 -51°; C3-C6-C7-C8 -52°, 0.00
2: C1-O2-C3-C4 -83°; O2-C3-C4-N5 178°; C3-C4-N5-H22 -66°; O2-C3-C6-C7 64°; C3-C6-C7-C8 -67°, 2.54
3: C1-O2-C3-C4 61°; O2-C3-C4-N5 -82°; C3-C4-N5-H22 169°; O2-C3-C6-C7 -75°; C3-C6-C7-C8 74°; hydrogen bond N10-H···O2 1.82 Å, 2.79
4: C1-O2-C3-C4 -74°; O2-C3-C4-N5 176°; C3-C4-N5-H22 -57°; O2-C3-C6-C7 -50°; C3-C6-C7-C8 -52°, 3.35
5: C1-O2-C3-C4 -78°; O2-C3-C4-N5 175°; C3-C4-N5-H22 171°; O2-C3-C6-C7 -52°; C3-C6-C7-C8 -51°, 3.45

### CO[C@H](CN)C[C@@]1([C@@H](Cl)NC(C)=O)CO1

1: C1-O2-C3-C4 -159°; O2-C3-C4-N5 61°; C3-C4-N5-H22 -52°; O2-C3-C6-C7 70°; C3-C6-C7-C8 -69°; hydrogen bond N10-H···O2 1.91 Å, 0.00
2: C1-O2-C3-C4 62°; O2-C3-C4-N5 166°; C3-C4-N5-H22 173°; O2-C3-C6-C7 -51°; C3-C6-C7-C8 -45°; hydrogen bond N10-H···O2 1.93 Å, 3.34
3: C1-O2-C3-C4 -91°; O2-C3-C4-N5 58°; C3-C4-N5-H22 -64°; O2-C3-C6-C7 -80°; C3-C6-C7-C8 56°; hydrogen bond N10-H···O2 2.00 Å, 3.65
4: C1-O2-C3-C4 -88°; O2-C3-C4-N5 172°; C3-C4-N5-H22 173°; O2-C3-C6-C7 -78°; C3-C6-C7-C8 70°, 3.67
5: C1-O2-C3-C4 60°; O2-C3-C4-N5 59°; C3-C4-N5-H22 -173°; O2-C3-C6-C7 -48°; C3-C6-C7-C8 -47°; hydrogen bond N10-H···O2 1.95 Å, 4.70